## Computed conformers (gas phase, atoms numbered as in the SMILES, hydrogens last, from a machine-learned potential, ±0.1 kcal/mol)

### COc1c(C(=O)O)cc(Oc2coc(C)n2)c(Cl)c1B(O)O

conformer,shape,relative energy (kcal/mol)
1,C1-O2-C3-C4 94°; C3-C4-C5-O6 -24°; C4-C5-O7-H26 178°; C8-C9-O10-C11 25°; C9-O10-C11-C12 -131°,0.00
2,C1-O2-C3-C4 95°; C3-C4-C5-O6 -27°; C4-C5-O7-H26 178°; C8-C9-O10-C11 -112°; C9-O10-C11-C12 -164°,0.06
3,C1-O2-C3-C4 99°; C3-C4-C5-O6 -170°; C4-C5-O7-H26 -1°; C8-C9-O10-C11 109°; C9-O10-C11-C12 167°,0.10
4,C1-O2-C3-C4 -85°; C3-C4-C5-O6 179°; C4-C5-O7-H26 -179°; C8-C9-O10-C11 115°; C9-O10-C11-C12 160°,1.36
5,C1-O2-C3-C4 -91°; C3-C4-C5-O6 169°; C4-C5-O7-H26 1°; C8-C9-O10-C11 95°; C9-O10-C11-C12 -6°,3.50

### COc1c(C(=O)O)ccc(/C=N/O)c1/N=C\Oc1ncsn1

conformer,shape,relative energy (kcal/mol)
1,C1-O2-C3-C4 102°; C3-C4-C5-O6 -172°; C4-C5-O7-H26 -1°; C9-C10-C11-N12 10°; C11-N12-O13-H30 -179°,0.00
2,C1-O2-C3-C4 104°; C3-C4-C5-O6 -172°; C4-C5-O7-H26 -2°; C9-C10-C11-N12 164°; C11-N12-O13-H30 180°,1.08
3,C1-O2-C3-C4 105°; C3-C4-C5-O6 -172°; C4-C5-O7-H26 -1°; C9-C10-C11-N12 166°; C11-N12-O13-H30 -180°,1.91
4,C1-O2-C3-C4 101°; C3-C4-C5-O6 156°; C4-C5-O7-H26 -179°; C9-C10-C11-N12 8°; C11-N12-O13-H30 -180°,1.95

### COc1c(C(=O)O)ccc(/C=N\O)c1/N=C/Oc1ncsn1

conformer,shape,relative energy (kcal/mol)
1,C1-O2-C3-C4 104°; C3-C4-C5-O6 -173°; C4-C5-O7-H26 -1°; C9-C10-C11-N12 27°; C11-N12-O13-H30 177°,0.00
2,C1-O2-C3-C4 104°; C3-C4-C5-O6 -173°; C4-C5-O7-H26 -1°; C9-C10-C11-N12 26°; C11-N12-O13-H30 177°,0.65
3,C1-O2-C3-C4 -99°; C3-C4-C5-O6 30°; C4-C5-O7-H26 -177°; C9-C10-C11-N12 -18°; C11-N12-O13-H30 -178°,1.20
4,C1-O2-C3-C4 102°; C3-C4-C5-O6 -170°; C4-C5-O7-H26 -1°; C9-C10-C11-N12 -44°; C11-N12-O13-H30 -178°,2.31